**Electron affinities of radicals, computed (isolated molecules, 298.15 K, ±0.6 kcal/mol)**

| radical | anion | electron affinity (kcal/mol) |
| --- | --- | --- |
| FCNC(=S)[N]c1ccccc1 | FCNC(=S)[N-]c1ccccc1 | 71.0 |
| FC(F)(F)c1ccc([N]C(=S)NC2CCC2)cc1 | FC(F)(F)c1ccc([N-]C(=S)NC2CCC2)cc1 | 73.5 |
| FC(F)(F)c1ccc([N]C(=S)NC2CC2)cc1 | FC(F)(F)c1ccc([N-]C(=S)NC2CC2)cc1 | 73.6 |
| FC(F)(F)c1ccc(NC(=S)[N]C2CC2)cc1 | FC(F)(F)c1ccc(NC(=S)[N-]C2CC2)cc1 | 76.6 |
| FC(F)(F)c1ccc(NC(=S)[N]C2CCC2)cc1 | FC(F)(F)c1ccc(NC(=S)[N-]C2CCC2)cc1 | 79.5 |
| FC(F)NC(=S)[N]Cc1ccccc1 | FC(F)NC(=S)[N-]Cc1ccccc1 | 80.2 |
| FC[N]C(=S)Nc1ccccc1 | FC[N-]C(=S)Nc1ccccc1 | 81.0 |
| FC(F)[N]C(=S)NCc1ccccc1 | FC(F)[N-]C(=S)NCc1ccccc1 | 81.3 |